# Calculated geometry of CO[C@@H]1CCCO[C@H](CC(=O)C2CCCC2)[C@H]1NC(C)=O, C16H27NO4 (isolated molecules, Å, at the energy minimum)

Rotational constants (GHz): 0.494, 0.204, 0.185

48
C16H27NO4
O -1.222 -0.438 -2.658
C 0.969 -1.369 -0.380
H 2.256 2.873 2.921
H 2.719 -1.512 -1.582
C 0.085 3.006 3.264
H -2.742 -5.132 -0.306
H 1.526 4.432 2.547
O -0.790 -3.711 0.920
C -0.686 1.206 -0.913
H -0.927 -1.236 0.556
C 0.004 -0.303 -3.361
C -1.204 -3.675 -0.229
H 0.021 1.927 3.421
H -0.273 -0.449 -4.404
H 0.009 3.494 4.234
C 1.757 -1.001 -1.636
O -1.701 0.958 1.236
C -1.211 -0.181 -1.254
H -1.143 1.926 -1.599
H 0.698 -2.311 -3.011
C 1.367 3.352 2.512
N -1.097 -2.565 -0.999
H -1.090 4.529 2.300
H -2.143 -4.685 -1.915
C -1.027 1.645 0.498
C -1.001 3.442 2.285
H 1.593 3.521 0.335
C -1.858 -4.868 -0.882
H 1.856 -1.230 -3.755
H 1.987 0.065 -1.583
H 1.719 -1.961 2.060
O 1.435 -0.485 0.633
H -1.170 -5.709 -0.839
H 0.391 1.297 -1.036
H 0.205 -1.055 2.225
C 1.093 -1.294 -2.976
H 1.414 1.877 0.927
H 1.748 -0.268 2.613
H -0.733 3.703 0.128
H -1.487 -2.545 -1.925
H -1.975 3.011 2.502
C -0.567 -1.323 -0.468
H 0.389 0.717 -3.261
C -0.473 2.993 0.916
H -2.270 -0.200 -0.991
C 1.258 -0.978 1.950
C 1.080 2.905 1.071
H 1.209 -2.396 -0.085